Bond dissociation enthalpy by substituent, calculated (gas phase, 298.15 K, ±2 kJ/mol)

substituent: molecule, product, bond dissociation enthalpy (kJ/mol)
isopropyl: CC(C)CNS(=O)(=O)CC#N, CC(C)CNS(=O)(=O)[CH]C#N + [H], 401.5
methylthio: CSCNS(=O)(=O)CC#N, CSCNS(=O)(=O)[CH]C#N + [H], 402.1
ethynyl: C#CCNS(=O)(=O)CC#N, C#CCNS(=O)(=O)[CH]C#N + [H], 403.4
phenyl: N#CCS(=O)(=O)NCc1ccccc1, N#C[CH]S(=O)(=O)NCc1ccccc1 + [H], 403.6
nitro: N#CCS(=O)(=O)NC[N+](=O)[O-], N#C[CH]S(=O)(=O)NC[N+](=O)[O-] + [H], 404.9